## Isomers (calculated, isolated molecules, 298.15 K)

### C9H16O2S (±0.5 kcal/mol)

isomer,ΔH relative to the lowest isomer listed (kcal/mol)
CSC(=O)CCC(=O)C(C)(C)C,0.0
C=C[C@H](C)C[C@H](C=C)S(C)(=O)=O,39.4
CC(C)/C=C(\C1CC1)S(C)(=O)=O,45.8
C=C[C@H](CC)OC/C=C/[S@@](C)=O,63.9

### C8H13ClOS (±0.2 kcal/mol)

isomer,ΔH relative to the lowest isomer listed (kcal/mol)
C[S@](=O)[C@@H]1C=CCC[C@H]1CCl,0.0
C[S@](=O)[C@@H]1C=CCC[C@@H]1CCl,0.6
C[S@](=O)[C@H]1C=CCC[C@@H]1CCl,0.7
C[S@](=O)[C@H]1C=CCC[C@H]1CCl,0.9

### C8H8ClFN2 (±0.2 kcal/mol)

isomer,ΔH relative to the lowest isomer listed (kcal/mol)
N[C@H](F)/C=C/c1cc(Cl)ccn1,0.0
N[C@H](F)/C=C\c1cc(Cl)ccn1,3.0